Reaction thermochemistry, calculated (gas phase, 298.15 K, from a machine-learned potential, ±2 kJ/mol)

reaction: reaction enthalpy (kJ/mol)
C#CCCC=[N+]=[N-] + O ⇌ C#CCCCO + N#N: -243